**(BeCl2)2 clusters (±0.05 eV), computed**

{"isomer": "A", "shape": "flat", "neighbours per atom": "2.0", "relative energy (eV)": "0.0"}
{"isomer": "B", "shape": "compact", "neighbours per atom": "2.3", "relative energy (eV)": "1.1"}

Isomer A (Å):
Cl -0.109 -2.615 -0.219
Be 1.184 -1.997 -1.597
Cl 0.873 -0.035 -1.525
Cl -1.568 0.306 0.878
Cl 2.328 -2.954 -2.631
Be -0.422 -0.654 -0.151

Neighbours:
Be: 2 with 3 Cl
Cl: 2 with 2 Be, 2 with 1 Be

Isomer B (Å):
Cl 1.202 0.339 -1.487
Be -0.165 -0.657 -0.572
Be 0.221 1.167 0.320
Cl 0.582 2.757 1.124
Cl -1.706 0.497 -0.508
Cl 0.429 -0.861 1.240

Neighbours:
Be: 1 with 3 Cl, 1 with 4 Cl
Cl: 3 with 2 Be, 1 with 1 Be

**(SnO)5 clusters (machine-learned potential, ±0.05 eV)**

isomer: A, B, C, D, E, F
shape: compact, compact, compact, long, compact, compact
neighbours per atom: 2.8, 3.0, 3.2, 2.4, 2.4, 2.4
relative energy (eV): 0.0, 0.1, 0.4, 1.4, 1.4, 1.5

Isomer A (Å):
O -1.661 0.801 3.123
O 1.037 0.454 2.957
O 0.097 1.441 0.619
Sn -0.162 2.164 2.615
Sn 1.026 -0.438 1.039
O -2.568 0.580 0.025
Sn -1.277 1.706 -0.862
O -0.687 -1.332 1.833
Sn -2.689 -0.502 1.725
Sn -0.418 -0.758 3.863

Neighbours:
O: 4 with 3 Sn, 1 with 2 Sn
Sn: 4 with 3 O, 1 with 2 O

Isomer B (Å):
O 0.989 0.737 -1.863
O -1.708 0.025 -0.459
O -0.177 0.171 1.731
Sn -0.780 -1.532 0.672
Sn -1.760 1.417 1.218
O -0.305 2.259 -0.003
Sn -0.963 1.481 -1.833
O 1.111 -1.294 -0.181
Sn 1.517 -1.158 -2.117
Sn 1.381 0.983 0.466

Neighbours:
O: 5 with 3 Sn
Sn: 3 with 3 O, 1 with 2 O, 1 with 4 O

Isomer C (Å):
O (1.67, -1.38, 0.37); O (-1.00, -0.71, 0.11); Sn (-1.06, 0.68, -1.74); Sn (1.79, 0.85, -0.05); O (0.65, 0.62, 1.90); O (-0.20, 1.90, -0.34); Sn (0.30, -1.40, 1.89); Sn (0.46, -1.98, -1.17); Sn (-1.21, 1.25, 1.32); O (0.83, -0.10, -1.88)

Neighbours:
O: 4 with 3 Sn, 1 with 4 Sn
Sn: 4 with 3 O, 1 with 4 O

**Al2O3 clusters (machine-learned potential, ±0.5 kcal/mol)**

| isomer | shape | neighbours per atom | relative energy (kcal/mol) |
| --- | --- | --- | --- |
| A | flat | 2.0 | 0 |
| B | straight | 1.6 | 6 |
| C | flat | 1.6 | 33 |
| D | flat | 1.6 | 44 |
| E | compact | 2.8 | 45 |
| F | flat | 2.0 | 55 |
| G | flat | 2.4 | 64 |
| H | long | 2.0 | 74 |

Isomer A (Å):
atom,x,y,z
Al,1.043,0.283,0.424
Al,2.271,-1.735,0.652
O,3.171,-3.199,0.818
O,2.596,-0.253,-0.159
O,0.735,-1.228,1.237

Neighbours:
Al: 1 with 2 O, 1 with 3 O
O: 2 with 2 Al, 1 with 1 Al

Isomer B (Å):
Al -1.228 0.259 1.404
Al 0.516 -1.477 -0.843
O -0.357 -0.608 0.280
O -2.064 1.091 2.481
O 1.351 -2.308 -1.920

Neighbours:
Al: 2 with 2 O
O: 2 with 1 Al, 1 with 2 Al

Isomer C (Å):
5
Al2O3
O       1.302      0.161      1.011
Al      0.914      1.096     -0.341
Al      0.455      1.409     -3.657
O       0.921      1.778      1.204
O       0.689      1.241     -1.974

Neighbours:
Al: 1 with 3 O, 1 with 1 O
O: 2 with 1 Al, 1 with 2 Al